Conformers of C[Si](C)(C)c1cc(CCO)c(N)cn1 (computed, isolated molecules, atoms numbered as in the SMILES, hydrogens last, ±0.004 eV)

conformer: shape | relative energy (eV)
1: C1-Si2-C5-C6 0°; C6-C7-C8-C9 -96°; C7-C8-C9-O10 -68°; C8-C9-O10-H29 172°; C7-C11-N12-H30 -171°; hydrogen bond N12-H···O10 2.06 Å | 0.000
2: C1-Si2-C5-C6 178°; C6-C7-C8-C9 -93°; C7-C8-C9-O10 -59°; C8-C9-O10-H29 80°; C7-C11-N12-H30 -42°; hydrogen bond N12-H···O10 2.23 Å | 0.044
3: C1-Si2-C5-C6 0°; C6-C7-C8-C9 -100°; C7-C8-C9-O10 -77°; C8-C9-O10-H29 55°; C7-C11-N12-H30 33° | 0.048
4: C1-Si2-C5-C6 -3°; C6-C7-C8-C9 102°; C7-C8-C9-O10 76°; C8-C9-O10-H29 88°; C7-C11-N12-H30 44°; hydrogen bond N12-H···O10 2.04 Å | 0.062
5: C1-Si2-C5-C6 -55°; C6-C7-C8-C9 -99°; C7-C8-C9-O10 63°; C8-C9-O10-H29 -62°; C7-C11-N12-H30 162° | 0.101